Proton affinities (calculated, gas phase, 298.15 K, machine-learned potential, ±0.03 eV)

CC(=O)CCC(O)C(O)Cc1ccccc1:

ion formed: atom | proton affinity (eV)
CC(=O)CCC([OH2+])C(O)Cc1ccccc1: O | 9.579
CC(=[OH+])CCC(O)C(O)Cc1ccccc1: O | 9.432
CC(=O)CCC(O)C([OH2+])Cc1ccccc1: O | 9.214

NC(=O)c1ccc2c(-c3ccccc3)c[nH]c2c1:

NC(=[OH+])c1ccc2c(-c3ccccc3)c[nH]c2c1: O | 9.560